**Calculated reaction thermochemistry (gas phase, 298.15 K, ±2 to 4 kJ/mol)**

reaction	type	reaction enthalpy (kJ/mol)
COc1ccc(CC(=N)c2ccco2)cc1 + chlorine (ClCl) = COc1ccc(C(Cl)C(=N)c2ccco2)cc1 + hydrogen chloride (Cl)	chlorination of a saturated carbon	-115
COc1ccc(CC(=N)c2ccco2)cc1 + chlorine (ClCl) = COc1ccc(CC(=N)c2ccco2)cc1Cl + hydrogen chloride (Cl)	chlorination of the aromatic ring	-116
COc1ccc(CC(=N)c2ccco2)cc1 + chlorine (ClCl) = N=C(Cc1ccc(OCCl)cc1)c1ccco1 + hydrogen chloride (Cl)	chlorination of a saturated carbon	-126
COc1ccc(CC(=N)c2ccco2)cc1 + methane (C) = COc1ccc(CC=N)cc1 + 2-methylfuran (Cc1ccco1)	exchange of groups with methane	37
COc1ccc(CC(=N)c2ccco2)cc1 + chlorine (ClCl) = COc1ccc(CC(=N)c2ccc(Cl)o2)cc1 + hydrogen chloride (Cl)	chlorination of the aromatic ring	-111
COc1ccc(CC(=N)c2ccco2)cc1 + nitric acid (O[N+](=O)[O-]) = COc1ccc(CC(=N)c2cc([N+](=O)[O-])co2)cc1 + water (O)	nitration of the aromatic ring with nitric acid	-111
COc1ccc(CC(=N)c2ccco2)cc1 + hydrogen ([H][H]) = COc1ccc(CC(N)c2ccco2)cc1	hydrogenation of the C=N bond	-82
COc1ccc(CC(=N)c2ccco2)cc1 + methane (C) = CCc1ccc(OC)cc1 + N=Cc1ccco1	exchange of groups with methane	36
[N-]=[N+]=NC(=O)CC(=O)NCCN + methane (C) = CCC(=O)N=[N+]=[N-] + NCCNC=O	exchange of groups with methane	27
[N-]=[N+]=NC(=O)CC(=O)NCCN + acetylene (C#C) = NCCNC(=O)CC(=O)n1ccnn1	addition of acetylene to the azide	-258
[N-]=[N+]=NC(=O)CC(=O)NCCN + methane (C) = CCC(=O)NCCN + [N-]=[N+]=NC=O	exchange of groups with methane	37
[N-]=[N+]=NC(=O)CC(=O)NCCN + hydrogen ([H][H]) = NCCNC(=O)CC(N)=O + nitrogen (N#N)	reduction of the azide with hydrogen	-364
[N-]=[N+]=NC(=O)CC(=O)NCCN + chlorine (ClCl) = [N-]=[N+]=NC(=O)CC(=O)NCC(N)Cl + hydrogen chloride (Cl)	chlorination of a saturated carbon	-149
[N-]=[N+]=NC(=O)CC(=O)NCCN + water (O) = NCCN + [N-]=[N+]=NC(=O)CC(=O)O	hydrolysis of the C(=O)-N bond	39
[N-]=[N+]=NC(=O)CC(=O)NCCN = NCCNC(=O)CN=C=O + nitrogen (N#N)	rearrangement of the acyl azide to the isocyanate	-229
[N-]=[N+]=NC(=O)CC(=O)NCCN + chlorine (ClCl) = [N-]=[N+]=NC(=O)CC(=O)NC(Cl)CN + hydrogen chloride (Cl)	chlorination of a saturated carbon	-132
COC(=O)COCC1CC1 + hydrogen ([H][H]) = COC(=O)COCC(C)C	opening of the three-membered ring with hydrogen	-161
COC(=O)COCC1CC1 + methane (C) = methyl acetate (COC(C)=O) + methoxymethylcyclopropane (COCC1CC1)	exchange of groups with methane	8
COC(=O)COCC1CC1 + hydrogen ([H][H]) = CCCCOCC(=O)OC	opening of the three-membered ring with hydrogen	-154
COC(=O)COCC1CC1 + chlorine (ClCl) = COC(=O)COC(Cl)C1CC1 + hydrogen chloride (Cl)	chlorination of a saturated carbon	-146
COC(=O)COCC1CC1 + chlorine (ClCl) = COC(=O)COCC1(Cl)CC1 + hydrogen chloride (Cl)	chlorination of a saturated carbon	-124
COC(=O)COCC1CC1 + methane (C) = CCOCC1CC1 + methyl formate (COC=O)	exchange of groups with methane	25
COC(=O)COCC1CC1 + water (O) = methanol (CO) + O=C(O)COCC1CC1	hydrolysis of the C(=O)-O bond	19
C#Cc1c[nH]c(C(=O)O)n1 = C#Cc1c[nH]cn1 + carbon dioxide (O=C=O)	loss of carbon dioxide	-10
C#Cc1c[nH]c(C(=O)O)n1 + methanol (CO) = C#Cc1c[nH]c(C(=O)OC)n1 + water (O)	esterification with methanol	-13
C#Cc1c[nH]c(C(=O)O)n1 + methylamine (CN) = C#Cc1c[nH]c(C(=O)NC)n1 + water (O)	condensation of the acid with methylamine	-47
C#Cc1c[nH]c(C(=O)O)n1 + methane (C) = acetylene (C#C) + Cc1c[nH]c(C(=O)O)n1	exchange of groups with methane	22
C#Cc1c[nH]c(C(=O)O)n1 + methane (C) = C#Cc1c[nH]c(C)n1 + formic acid (O=CO)	exchange of groups with methane	37
C#Cc1c[nH]c(C(=O)O)n1 + hydrogen ([H][H]) = C=Cc1c[nH]c(C(=O)O)n1	hydrogenation of the C#C bond to C=C	-183
C#Cc1c[nH]c(C(=O)O)n1 + chlorine (ClCl) = C#Cc1nc(C(=O)O)[nH]c1Cl + hydrogen chloride (Cl)	chlorination of the aromatic ring	-104
C#Cc1c[nH]c(C(=O)O)n1 + nitric acid (O[N+](=O)[O-]) = C#Cc1nc(C(=O)O)[nH]c1[N+](=O)[O-] + water (O)	nitration of the aromatic ring with nitric acid	-95
dihydroxyborylcyclohexane (OB(O)C1CCCCC1) + chlorine (ClCl) = OB(O)C1(Cl)CCCCC1 + hydrogen chloride (Cl)	chlorination of a saturated carbon	-145
dihydroxyborylcyclohexane (OB(O)C1CCCCC1) + chlorine (ClCl) = OB(O)C1CCCCC1Cl + hydrogen chloride (Cl)	chlorination of a saturated carbon	-143
CS(=O)CCCC#N + chlorine (ClCl) = CS(=O)CCC(Cl)C#N + hydrogen chloride (Cl)	chlorination of a saturated carbon	-101
CS(=O)CCCC#N + water (O) = CS(=O)CCCC(N)=O	addition of water to the C≡N bond	-86
CS(=O)CCCC#N + chlorine (ClCl) = CS(=O)CC(Cl)CC#N + hydrogen chloride (Cl)	chlorination of a saturated carbon	-117
CS(=O)CCCC#N + methane (C) = CCC#N + CCS(C)=O	exchange of groups with methane	12
CS(=O)CCCC#N + methane (C) = hydrogen cyanide (C#N) + CCCCS(C)=O	exchange of groups with methane	43
O=C1NC(S)C1C(F)(F)F + methane (C) = CC1C(=O)NC1S + fluoroform (FC(F)F)	exchange of groups with methane	16
O=C1NC(S)C1C(F)(F)F + chlorine (ClCl) = O=C1NC(S)(Cl)C1C(F)(F)F + hydrogen chloride (Cl)	chlorination of a saturated carbon	-109
O=C1NC(S)C1C(F)(F)F + chlorine (ClCl) = O=C1NC(S)C1(Cl)C(F)(F)F + hydrogen chloride (Cl)	chlorination of a saturated carbon	-99
CC(C)(C)C1CC(Cc2ccccc2)CCC1=O + methanol (CO) = COC1(O)CCC(Cc2ccccc2)CC1C(C)(C)C	addition of methanol to the carbonyl group	-25
CC(C)(C)C1CC(Cc2ccccc2)CCC1=O + hydroxylamine (NO) = CC(C)(C)C1CC(Cc2ccccc2)CCC1=NO + water (O)	oxime formation	-39
CC(C)(C)C1CC(Cc2ccccc2)CCC1=O + chlorine (ClCl) = CC(C)(C)C1CC(Cc2ccccc2Cl)CCC1=O + hydrogen chloride (Cl)	chlorination of the aromatic ring	-126
CC(C)(C)C1CC(Cc2ccccc2)CCC1=O + hydrogen cyanide (C#N) = CC(C)(C)C1CC(Cc2ccccc2)CCC1(O)C#N	addition of hydrogen cyanide to the carbonyl group	-39
CC(C)(C)C1CC(Cc2ccccc2)CCC1=O + hydrogen ([H][H]) = CC(C)(C)C1CC(Cc2ccccc2)CCC1O	hydrogenation of the C=O bond	-54
CC(C)(C)C1CC(Cc2ccccc2)CCC1=O + chlorine (ClCl) = CC(C)(C)C1CC(C(Cl)c2ccccc2)CCC1=O + hydrogen chloride (Cl)	chlorination of a saturated carbon	-123
CC(C)(C)C1CC(Cc2ccccc2)CCC1=O + methane (C) = isobutane (CC(C)C) + CC1CC(Cc2ccccc2)CCC1=O	exchange of groups with methane	8
CC(C)(C)C1CC(Cc2ccccc2)CCC1=O + methylamine (CN) = CN=C1CCC(Cc2ccccc2)CC1C(C)(C)C + water (O)	imine formation with methylamine	5
CC(C)(C)c1ccc(C#N)cc1CN + nitric acid (O[N+](=O)[O-]) = CC(C)(C)c1cc([N+](=O)[O-])c(C#N)cc1CN + water (O)	nitration of the aromatic ring with nitric acid	-104
CC(C)(C)c1ccc(C#N)cc1CN + methane (C) = isobutane (CC(C)C) + Cc1ccc(C#N)cc1CN	exchange of groups with methane	-12
CC(C)(C)c1ccc(C#N)cc1CN + water (O) = CC(C)(C)c1ccc(C(N)=O)cc1CN	addition of water to the C≡N bond	-72
CC(C)(C)c1ccc(C#N)cc1CN + methane (C) = ethane (CC) + CC(C)c1ccc(C#N)cc1CN	exchange of groups with methane	-6
CC(C)(C)c1ccc(C#N)cc1CN + chlorine (ClCl) = CC(C)(C)c1cc(Cl)c(C#N)cc1CN + hydrogen chloride (Cl)	chlorination of the aromatic ring	-115
CC(C)(C)c1ccc(C#N)cc1CN + chlorine (ClCl) = CC(C)(C)c1c(Cl)cc(C#N)cc1CN + hydrogen chloride (Cl)	chlorination of the aromatic ring	-81
CC(C)(C)c1ccc(C#N)cc1CN + nitric acid (O[N+](=O)[O-]) = CC(C)(C)c1ccc(C#N)c([N+](=O)[O-])c1CN + water (O)	nitration of the aromatic ring with nitric acid	-95
CC(C)(C)c1ccc(C#N)cc1CN + chlorine (ClCl) = CC(C)(C)c1ccc(C#N)cc1C(N)Cl + hydrogen chloride (Cl)	chlorination of a saturated carbon	-142
CS(=O)(=O)C1CCC(O)C1 = CS(=O)(=O)C1CCC(=O)C1 + hydrogen ([H][H])	loss of hydrogen from the alcohol	66
CS(=O)(=O)C1CCC(O)C1 + chlorine (ClCl) = CS(=O)(=O)C1(Cl)CCC(O)C1 + hydrogen chloride (Cl)	chlorination of a saturated carbon	-115
CS(=O)(=O)C1CCC(O)C1 = CS(=O)(=O)C1CC=CC1 + water (O)	loss of water	48
CS(=O)(=O)C1CCC(O)C1 = CS(=O)(=O)C1C=CCC1 + water (O)	loss of water	47
CS(=O)(=O)C1CCC(O)C1 + chlorine (ClCl) = CS(=O)(=O)C1CC(O)C(Cl)C1 + hydrogen chloride (Cl)	chlorination of a saturated carbon	-122
N#CCC=CC=O + methane (C) = hydrogen cyanide (C#N) + CCC=CC=O	exchange of groups with methane	28
N#CCC=CC=O + methylamine (CN) = CN=CC=CCC#N + water (O)	imine formation with methylamine	-27
N#CCC=CC=O + hydrogen ([H][H]) = N#CCC=CCO	hydrogenation of the C=O bond	-65
N#CCC=CC=O + 1,3-butadiene (C=CC=C) = N#CCC1CC=CCC1C=O	Diels-Alder reaction with 1,3-butadiene	-165
N#CCC=CC=O + water (O) = N#CCCC(O)C=O	addition of water to the C=C bond	-41
N#CCC=CC=O + water (O) = N#CCC(O)CC=O	addition of water to the C=C bond	-50
N#CCC=CC=O + hydroxylamine (NO) = N#CCC=CC=NO + water (O)	oxime formation	-61
N#CCC=CC=O + hydrogen peroxide (OO) = N#CCC=CC(=O)O + water (O)	oxidation of the C(=O)-H group with hydrogen peroxide	-367